**Computed conformers (isolated molecules, atoms numbered as in the SMILES, hydrogens last, machine-learned potential, ±0.1 kcal/mol)**

**C#CCC[C@H](C=O)CCl**

{"conformer": "1", "shape": "C2-C3-C4-C5 54°; C3-C4-C5-C6 179°; C4-C5-C6-O7 11°; C4-C5-C8-Cl9 59°", "relative_energy_kcal_per_mol": 0.00}
{"conformer": "2", "shape": "C2-C3-C4-C5 -60°; C3-C4-C5-C6 -73°; C4-C5-C6-O7 6°; C4-C5-C8-Cl9 63°", "relative_energy_kcal_per_mol": 0.22}
{"conformer": "3", "shape": "C2-C3-C4-C5 -57°; C3-C4-C5-C6 78°; C4-C5-C6-O7 -146°; C4-C5-C8-Cl9 -57°", "relative_energy_kcal_per_mol": 0.27}
{"conformer": "4", "shape": "C2-C3-C4-C5 -60°; C3-C4-C5-C6 -68°; C4-C5-C6-O7 -13°; C4-C5-C8-Cl9 -176°", "relative_energy_kcal_per_mol": 0.84}
{"conformer": "5", "shape": "C2-C3-C4-C5 -173°; C3-C4-C5-C6 70°; C4-C5-C6-O7 -123°; C4-C5-C8-Cl9 -58°", "relative_energy_kcal_per_mol": 1.02}

**CC(=O)Nc1ccnc(C(=O)Nc2ccccc2)n1**

{"conformer": "1", "shape": "C1-C2-N4-C5 -180°; C2-N4-C5-C6 0°; N8-C9-C10-O11 180°; C9-C10-N12-C13 180°; C10-N12-C13-C14 -180°; hydrogen bond N12-H···N8 2.09 Å", "relative_energy_kcal_per_mol": 0.00}
{"conformer": "2", "shape": "C1-C2-N4-C5 -178°; C2-N4-C5-C6 0°; N8-C9-C10-O11 -1°; C9-C10-N12-C13 -180°; C10-N12-C13-C14 0°; hydrogen bond N12-H···N19 2.11 Å", "relative_energy_kcal_per_mol": 2.42}
{"conformer": "3", "shape": "C1-C2-N4-C5 0°; C2-N4-C5-C6 -180°; N8-C9-C10-O11 180°; C9-C10-N12-C13 -180°; C10-N12-C13-C14 0°; hydrogen bond N12-H···N8 2.10 Å", "relative_energy_kcal_per_mol": 3.16}
{"conformer": "4", "shape": "C1-C2-N4-C5 1°; C2-N4-C5-C6 -1°; N8-C9-C10-O11 -180°; C9-C10-N12-C13 -180°; C10-N12-C13-C14 179°; hydrogen bond N12-H···N8 2.09 Å", "relative_energy_kcal_per_mol": 5.45}
{"conformer": "5", "shape": "C1-C2-N4-C5 1°; C2-N4-C5-C6 180°; N8-C9-C10-O11 1°; C9-C10-N12-C13 -180°; C10-N12-C13-C14 -1°; hydrogen bond N12-H···N19 2.09 Å", "relative_energy_kcal_per_mol": 5.73}

**COC(=O)N1CCO[C@H](C)C1**

{"conformer": "1", "shape": "C1-O2-C3-O4 -2°; O2-C3-N5-C6 171°", "relative_energy_kcal_per_mol": 0.00}
{"conformer": "2", "shape": "C1-O2-C3-O4 1°; O2-C3-N5-C6 -12°", "relative_energy_kcal_per_mol": 0.00}
{"conformer": "3", "shape": "C1-O2-C3-O4 -1°; O2-C3-N5-C6 5°", "relative_energy_kcal_per_mol": 4.89}